**Geometry (computed, isolated molecules, Å, at the energy minimum)**

23
C6H11NO4Si
C -1.20 1.12 0.98
H -3.02 -0.69 0.41
H 1.77 -0.62 -2.63
H 0.11 2.74 1.37
C 1.87 -0.88 -1.57
H 3.64 1.16 -1.15
O -2.61 -1.36 -1.99
C -1.76 -1.12 -1.20
C -0.31 1.90 1.91
O 0.48 -2.32 -0.25
H 1.32 1.73 -0.82
H -0.93 2.29 2.72
C -2.00 -1.06 0.30
H 2.65 -1.62 -1.44
H 2.47 0.37 0.80
C 0.59 -1.45 -1.07
H -1.95 -2.08 0.68
H -0.41 -0.67 1.65
O -1.98 1.65 0.21
H 0.49 1.30 2.34
O -0.48 -0.83 -1.66
N -1.09 -0.24 1.05
Si 2.35 0.69 -0.64

Structure: CC(=O)NCC(=O)OC(=O)C[SiH3]